**Computed enthalpies of homolysis (isolated molecules, 298.15 K, some bonds left out, from a machine-learned potential, ±2 kJ/mol)**

N#CC(Cc1ccc(Cl)cc1)N=O:

| bond | radicals formed | enthalpy of homolysis (kJ/mol) |
| --- | --- | --- |
| C-C | [C]#N + O=N[CH]Cc1ccc(Cl)cc1 | 356.8 |
| C-C | N#C[CH]N=O + [CH2]c1ccc(Cl)cc1 | 200.0 |
| C-Cl | N#CC(Cc1cc[c]cc1)N=O + [Cl] | 405.5 |
| C-N | N#C[CH]Cc1ccc(Cl)cc1 + [N]=O | 119.3 |
| C-H | N#C[C](Cc1ccc(Cl)cc1)N=O + [H] | 284.0 |
| C-H | N#CC(Cc1[c]cc(Cl)cc1)N=O + [H] | 473.3 |
| C-H | N#CC(Cc1c[c]c(Cl)cc1)N=O + [H] | 479.9 |

N#CCC(CBr)N=O:

| bond | radicals formed | enthalpy of homolysis (kJ/mol) |
| --- | --- | --- |
| C-C | [C]#N + [CH2]C(CBr)N=O | 502.5 |
| C-C | [CH2]C#N + O=N[CH]CBr | 219.4 |
| C-C | N#CC[CH]N=O + [CH2]Br | 252.4 |
| C-N | N#CC[CH]CBr + [N]=O | 149.9 |
| C-H | N#C[CH]C(CBr)N=O + [H] | 390.9 |
| C-H | N#CC[C](CBr)N=O + [H] | 291.9 |

N#CCC(CC(F)F)N=O:

| bond | radicals formed | enthalpy of homolysis (kJ/mol) |
| --- | --- | --- |
| C-C | [CH2]C#N + O=N[CH]CC(F)F | 214.1 |
| C-C | N#CC[CH]N=O + [CH2]C(F)F | 259.5 |
| C-F | N#CCC(C[CH]F)N=O + [F] | 503.8 |
| C-N | N#CC[CH]CC(F)F + [N]=O | 159.6 |
| C-H | N#C[CH]C(CC(F)F)N=O + [H] | 386.9 |
| C-H | N#CC[C](CC(F)F)N=O + [H] | 290.6 |
| C-H | N#CCC([CH]C(F)F)N=O + [H] | 428.7 |
| C-H | N#CCC(C[C](F)F)N=O + [H] | 425.4 |

N#CCCC(C#N)N=O:

| bond | radicals formed | enthalpy of homolysis (kJ/mol) |
| --- | --- | --- |
| C-C | [C]#N + [CH2]CC(C#N)N=O | 499.6 |
| C-C | [CH2]CC#N + N#C[CH]N=O | 248.7 |
| C-C | N#CCC[CH]N=O + [C]#N | 354.8 |
| C-N | N#C[CH]CCC#N + [N]=O | 113.8 |
| C-H | N#C[CH]CC(C#N)N=O + [H] | 395.3 |
| C-H | N#CCC[C](C#N)N=O + [H] | 285.4 |

N#CCCC(CN)N=O:

| bond | radicals formed | enthalpy of homolysis (kJ/mol) |
| --- | --- | --- |
| C-C | [C]#N + [CH2]CC(CN)N=O | 505.2 |
| C-C | [CH2]C#N + [CH2]C(CN)N=O | 339.1 |
| C-C | [CH2]CC#N + NC[CH]N=O | 251.2 |
| C-C | N#CCC[CH]N=O + [CH2]N | 226.4 |
| C-N | N#CCC[CH]CN + [N]=O | 165.5 |
| C-H | N#C[CH]CC(CN)N=O + [H] | 391.0 |
| C-H | N#CC[CH]C(CN)N=O + [H] | 418.8 |
| C-H | N#CCC[C](CN)N=O + [H] | 287.0 |
| C-H | N#CCCC([CH]N)N=O + [H] | 371.7 |
| N-H | N#CCCC(C[NH])N=O + [H] | 423.9 |

N#CCCC(N=O)Oc1ccccc1:

| bond | radicals formed | enthalpy of homolysis (kJ/mol) |
| --- | --- | --- |
| C-C | [C]#N + [CH2]CC(N=O)Oc1ccccc1 | 505.5 |
| C-C | [CH2]CC#N + O=N[CH]Oc1ccccc1 | 267.6 |
| C-N | N#CCC[CH]Oc1ccccc1 + [N]=O | 155.6 |
| C-O | N#CCC[CH]N=O + [O]c1ccccc1 | 165.4 |
| C-H | N#C[CH]CC(N=O)Oc1ccccc1 + [H] | 394.6 |
| C-H | N#CC[CH]C(N=O)Oc1ccccc1 + [H] | 428.4 |
| C-H | N#CCC[C](N=O)Oc1ccccc1 + [H] | 297.2 |
| C-H | N#CCCC(N=O)Oc1[c]cccc1 + [H] | 470.7 |
| C-H | N#CCCC(N=O)Oc1c[c]ccc1 + [H] | 472.3 |
| C-H | N#CCCC(N=O)Oc1cc[c]cc1 + [H] | 476.2 |

N#CCCCN=O:

| bond | radicals formed | enthalpy of homolysis (kJ/mol) |
| --- | --- | --- |
| C-C | [C]#N + [CH2]CCN=O | 503.7 |
| C-C | [CH2]C#N + [CH2]CN=O | 340.1 |
| C-C | [CH2]CC#N + [CH2]N=O | 253.4 |
| C-N | [CH2]CCC#N + [N]=O | 164.6 |
| C-H | N#C[CH]CCN=O + [H] | 389.4 |
| C-H | N#CC[CH]CN=O + [H] | 413.2 |
| C-H | N#CCC[CH]N=O + [H] | 293.9 |

N#CCCN=O:

| bond | radicals formed | enthalpy of homolysis (kJ/mol) |
| --- | --- | --- |
| C-C | [C]#N + [CH2]CN=O | 495.3 |
| C-C | [CH2]C#N + [CH2]N=O | 219.7 |
| C-N | [CH2]CC#N + [N]=O | 166.5 |
| C-H | N#C[CH]CN=O + [H] | 392.5 |
| C-H | N#CC[CH]N=O + [H] | 297.9 |